# Interaction energies (computed, gas phase, molecules kept rigid in the shapes that they have in contact, zero with the same shapes far apart, from a machine-learned potential, ±0.004 eV)

## ClCl (chlorine) and [H][H] (hydrogen), Cl···H

distance (Å),interaction energy (eV)
2.56,-0.005
2.76,-0.021
2.96,-0.025
3.16,-0.022
3.36,-0.019
3.66,-0.013
3.96,-0.009
4.46,-0.005
4.96,-0.002
5.96,-0.001
6.96,0.000
8.96,0.000

## O=C/C=C/CO and CS (methanethiol), H···S

distance (Å),interaction energy (eV)
1.99,-0.095
2.19,-0.199
2.39,-0.221
2.59,-0.208
2.79,-0.182
3.09,-0.139
3.39,-0.104
3.89,-0.063
4.39,-0.040
5.39,-0.017
6.39,-0.008
8.39,-0.003

## ClCl (chlorine) and BrBr (bromine), Cl···Br

distance (Å),interaction energy (eV)
2.90,-0.026
3.10,-0.075
3.30,-0.086
3.50,-0.079
3.70,-0.067
4.00,-0.049
4.30,-0.035
4.80,-0.019
5.30,-0.010
6.30,-0.003
7.30,-0.001
9.30,0.000

## N#C/C=C/P and ClC(Cl)Cl (chloroform), C···Cl

distance (Å),interaction energy (eV)
3.30,-0.152
3.50,-0.232
3.70,-0.251
3.90,-0.239
4.10,-0.214
4.40,-0.172
4.70,-0.135
5.20,-0.088
5.70,-0.058
6.70,-0.027
7.70,-0.014
9.70,-0.005

## NC(=O)O and c1ccoc1 (furan), H···O

distance (Å),interaction energy (eV)
1.46,-0.049
1.66,-0.273
1.86,-0.319
2.06,-0.296
2.26,-0.251
2.56,-0.182
2.86,-0.129
3.36,-0.072
3.86,-0.042
4.86,-0.016
5.86,-0.007
7.86,-0.002

## C=C(C)BC and Cc1ccccc1 (toluene), B···C

distance (Å),interaction energy (eV)
2.92,-0.101
3.12,-0.200
3.32,-0.223
3.52,-0.211
3.72,-0.185
4.02,-0.141
4.32,-0.104
4.82,-0.061
5.32,-0.036
6.32,-0.014
7.32,-0.006
9.32,-0.002